Bond dissociation enthalpies of C=CC1CCN(C#N)C1 (computed, isolated molecules, 298.15 K, ±0.5 kcal/mol)

bond: radicals formed, bond dissociation enthalpy (kcal/mol)
C-H: C=C[C]1CCN(C#N)C1 + [H] (hydrogen atom), 83.2
C-H: C=CC1[CH]N(C#N)CC1 + [H] (hydrogen atom), 93.0
C-H: C=CC1C[CH]N(C#N)C1 + [H] (hydrogen atom), 93.1
C-C: [CH]=C (vinyl radical) + N#CN1C[CH]CC1, 98.8
C-H: C=CC1[CH]CN(C#N)C1 + [H] (hydrogen atom), 100.0
C-N: C=CC1CC[N]C1 + [C]#N, 108.1
C-H: C=[C]C1CCN(C#N)C1 + [H] (hydrogen atom), 108.3
C-H: [CH]=CC1CCN(C#N)C1 + [H] (hydrogen atom), 111.5